# Computed electron affinities of radicals (gas phase, 298.15 K, ±2 kJ/mol)

radical: anion, electron affinity (kJ/mol)
- C=C[C](C)S(C)=O: C=C[C-](C)S(C)=O, 154.4
- C#CN1CC[C](C(N)=O)CC1: C#CN1CC[C-](C(N)=O)CC1, 160.9
- [CH2]S(=O)C(C)C=C: C=CC(C)S([CH2-])=O, 176.7
- [C]#CN1CCC(C(N)=O)CC1: [C-]#CN1CCC(C(N)=O)CC1, 207.2
- C#CN1CCC(C([NH])=O)CC1: C#CN1CCC(C([NH-])=O)CC1, 298.2